# Bond lengths and angles of CC(=O)Nc1c(O)cccc1B(O)O[Si](C)(C)C (calculated, gas phase, atoms numbered as in the SMILES, hydrogens last)

bond: length (Å)
- C1-C2: 1.506
- C2=O3: 1.230
- C2-N4: 1.351
- N4-C5: 1.420
- C5:C6: 1.403
- C6-O7: 1.348
- C6:C8: 1.395
- C8:C9: 1.384
- C9:C10: 1.389
- C10:C11: 1.397
- C11-B12: 1.568
- B12-O13: 1.377
- B12-O14: 1.353
- O14-Si15: 1.658
- Si15-C16: 1.858
- Si15-C17: 1.857
- Si15-C18: 1.859
- C11:C5: 1.409

angle: value (degrees)
- C1-C2-O3: 120.8
- C1-C2-N4: 115.2
- O3-C2-N4: 124.0
- C2-N4-C5: 128.5
- N4-C5-C6: 121.9
- N4-C5-C11: 117.6
- C6-C5-C11: 120.4
- C5-C6-O7: 123.5
- C5-C6-C8: 119.1
- O7-C6-C8: 117.3
- C6-C8-C9: 121.1
- C8-C9-C10: 119.6
- C9-C10-C11: 121.2
- C10-C11-B12: 117.4